Proton affinities, calculated (isolated molecules, 298.15 K, machine-learned potential, ±0.7 kcal/mol)

COc1cc(OCc2cccc3cncc(OC)c23)ccc1NO:

{"ion_formed": "COc1cc(OCc2cccc3c[nH+]cc(OC)c23)ccc1NO", "atom": "N", "proton_affinity_kcal_per_mol": 231.9}
{"ion_formed": "COc1cc(OCc2cccc3cncc(OC)c23)ccc1[NH2+]O", "atom": "N", "proton_affinity_kcal_per_mol": 220.1}
{"ion_formed": "COc1cc([OH+]Cc2cccc3cncc(OC)c23)ccc1NO", "atom": "O", "proton_affinity_kcal_per_mol": 213.2}
{"ion_formed": "COc1cncc2cccc(COc3ccc(NO)c([OH+]C)c3)c12", "atom": "O", "proton_affinity_kcal_per_mol": 202.4}

CC(=O)c1ccc(C(F)(F)F)cc1O:

{"ion_formed": "CC(=[OH+])c1ccc(C(F)(F)F)cc1O", "atom": "O", "proton_affinity_kcal_per_mol": 200.3}